Tautomers (calculated, gas phase, 298.15 K, machine-learned potential, ±1.5 kJ/mol):

tautomer A,tautomer B,ΔH (A to B) (kJ/mol),ΔG (A to B) (kJ/mol),B at equilibrium (%)
COCC(=O)NCO,COC=C(O)NCO,110.7,114.1,<1
COCC(=O)NCO,COCC(O)=NCO,68.9,69.5,<1
O=CCP,OC=CP,27.6,29.6,<1
N#Cc1cncnc1N,N#Cc1cnc[nH]c1=N,57.8,60.7,<1
N#Cc1cncnc1N,N#Cc1c[nH]cnc1=N,83.0,84.5,<1
O=C(OCF)C(O)F,O=C(F)C(O)OCF,15.9,15.2,<1
O=C(OCF)C(O)F,OC(F)=C(O)OCF,125.1,124.5,<1
CCC(=O)COC(C)=O,CC=C(O)COC(C)=O,31.9,34.0,<1
CCC(=O)COC(C)=O,C=C(O)OCC(=O)CC,112.1,117.0,<1
CCC(=O)COC(C)=O,CCC(O)=COC(C)=O,39.7,39.9,<1
CCC(=O)COC(C)=O,C=C(O)OCC(O)=CC,150.7,152.5,<1
Oc1c[nH]c(Br)n1,O=C1CNC(Br)=N1,-4.0,-4.7,87
Oc1c[nH]c(Br)n1,O=C1CN=C(Br)N1,-26.5,-27.1,>99
Oc1c[nH]c(Br)n1,OC1=NC(Br)=NC1,20.0,20.9,<1
Oc1c[nH]c(Br)n1,Oc1cnc(Br)[nH]1,19.5,18.0,<1
CCCCC(C)C(N)=O,CCCCC(C)C(=N)O,49.5,53.9,<1
CCCCC(C)C(N)=O,CCCCC(C)=C(N)O,101.1,103.3,<1
CSCC(=O)CBr,CSC=C(O)CBr,24.9,25.3,<1
CSCC(=O)CBr,CSCC(O)=CBr,34.9,35.9,<1